# Computed acidities (isolated molecules, 298.15 K, ±1.8 kJ/mol)

## N#CC=CCCO

{"ion_formed": "N#CC=CCC[O-]", "atom": "O", "deprotonation_enthalpy_kj_per_mol": 1521}

## N#CC=CCN

{"ion_formed": "N#CC=CC[NH-]", "atom": "N", "deprotonation_enthalpy_kj_per_mol": 1583}

## N#CC=CCS

{"ion_formed": "N#CC=CC[S-]", "atom": "S", "deprotonation_enthalpy_kj_per_mol": 1423}

## N#CC=CC[N+](=O)[O-]

{"ion_formed": "N#CC=C[CH-][N+](=O)[O-]", "atom": "C", "deprotonation_enthalpy_kj_per_mol": 1354}